One bond to hydrogen stretched or pressed: calculated positions (Å) and forces (kcal/mol/Å, ±0.2); atoms in the order of the SMILES, hydrogens last

molecule,bond,relaxed length (Å),length (Å),"force on H, away from its neighbour (kcal/mol/Å)",energy above the relaxed shape (kcal/mol)
C=C[C@@H](C[C@H](C=C)N(C)C)[C@@H]1CO1,C7–H23,1.081,0.994,90.5,3.6
O=[N+]([O-])c1cccc(Cc2cccs2)c1,C12–H22,1.079,0.993,91.4,3.6
CC(C)C/N=C\[SiH3],Si7–H20,1.474,1.297,113.1,8.8

# C=C[C@@H](C[C@H](C=C)N(C)C)[C@@H]1CO1

atom,x (Å),y (Å),z (Å),Fx (kcal/mol/Å),Fy (kcal/mol/Å),Fz (kcal/mol/Å)
C1,-0.706,2.451,2.828,-0.3,0.2,0.4
C2,-0.498,2.372,1.514,0.0,-0.1,0.2
C3,0.146,1.201,0.836,-0.1,0.1,-0.5
C4,-0.893,0.498,-0.049,0.6,-0.4,0.4
C5,-0.354,-0.682,-0.858,-1.0,-0.7,1.1
C6,-1.486,-1.371,-1.575,2.5,1.2,-0.4
C7,-1.522,-1.557,-2.894,67.4,39.8,38.4
N8,0.461,-1.575,-0.021,0.2,-0.4,-0.2
C9,-0.287,-2.246,1.029,-0.9,0.3,-0.2
C10,1.183,-2.549,-0.822,-0.2,0.6,0.1
C11,1.348,1.592,0.010,0.4,0.6,0.2
C12,2.039,2.871,0.147,0.3,-0.6,-0.4
O13,1.147,2.636,-0.951,-0.1,0.2,0.0
H14,-0.385,1.661,3.494,0.0,0.0,0.1
H15,-1.202,3.303,3.271,0.2,-0.2,-0.3
H16,-0.832,3.175,0.866,0.0,0.2,-0.2
H17,0.501,0.500,1.594,0.0,-0.3,0.3
H18,-1.725,0.173,0.580,-0.3,0.0,0.1
H19,-1.304,1.222,-0.755,-0.2,0.4,-0.3
H20,0.325,-0.294,-1.621,0.4,0.2,-0.4
H21,-2.311,-1.724,-0.966,-0.3,-0.2,0.1
H22,-0.716,-1.210,-3.528,0.6,0.7,1.3
H23,-2.287,-2.012,-3.337,-69.8,-41.4,-40.1
H24,-0.811,-1.520,1.648,0.2,-0.3,-0.2
H25,0.412,-2.788,1.664,0.2,-0.1,0.2
H26,-1.022,-2.969,0.645,0.3,0.2,0.2
H27,1.866,-3.101,-0.178,0.1,0.0,0.0
H28,0.522,-3.268,-1.325,0.0,0.0,-0.2
H29,1.767,-2.033,-1.584,-0.1,-0.2,0.2
H30,1.921,0.754,-0.370,0.1,-0.1,-0.1
H31,3.084,2.943,-0.128,-0.4,0.0,0.1
H32,1.685,3.589,0.875,0.0,0.0,0.0

# O=[N+]([O-])c1cccc(Cc2cccs2)c1

atom,x (Å),y (Å),z (Å),Fx (kcal/mol/Å),Fy (kcal/mol/Å),Fz (kcal/mol/Å)
O1,4.037,-2.951,0.364,-0.1,0.0,0.1
N2,3.636,-1.800,0.456,0.7,-0.1,-0.2
O3,4.355,-0.811,0.463,-0.4,-0.2,0.0
C4,2.187,-1.591,0.567,-0.6,0.4,0.1
C5,1.353,-2.695,0.591,0.8,0.6,0.1
C6,-0.016,-2.475,0.695,-0.9,-0.7,-0.2
C7,-0.516,-1.182,0.765,0.3,-0.2,0.1
C8,0.340,-0.078,0.743,-0.5,0.3,-0.1
C9,-0.218,1.323,0.810,-0.3,0.2,-0.4
C10,-1.138,1.646,-0.331,0.6,-0.1,0.8
C11,-2.433,2.079,-0.270,0.9,-0.5,-0.3
C12,-3.006,2.304,-1.553,82.9,-28.3,12.2
C13,-2.133,2.032,-2.565,1.5,-0.4,2.6
S14,-0.617,1.504,-1.966,-0.4,0.1,-0.4
C15,1.709,-0.290,0.642,0.6,-0.2,0.0
H16,1.773,-3.686,0.529,0.0,-0.3,0.0
H17,-0.693,-3.318,0.715,0.3,0.4,0.0
H18,-1.585,-1.020,0.829,0.0,0.1,-0.1
H19,0.608,2.034,0.841,0.1,0.1,0.1
H20,-0.783,1.450,1.735,0.0,0.0,0.0
H21,-2.953,2.235,0.664,0.3,-0.1,-0.3
H22,-3.935,2.620,-1.703,-85.6,29.1,-13.6
H23,-2.297,2.110,-3.625,-0.2,0.0,-0.7
H24,2.406,0.534,0.617,-0.1,-0.2,0.1

# CC(C)C/N=C\[SiH3]

atom,x (Å),y (Å),z (Å),Fx (kcal/mol/Å),Fy (kcal/mol/Å),Fz (kcal/mol/Å)
C1,1.749,-0.106,-0.433,-0.2,0.0,0.7
C2,0.546,-0.834,-1.016,-0.6,0.0,0.5
C3,0.609,-2.325,-0.714,-0.3,-0.1,-0.3
C4,-0.757,-0.254,-0.472,0.6,0.0,0.2
N5,-0.927,1.123,-0.891,0.0,0.2,-0.9
C6,-1.125,2.018,-0.002,0.2,-1.5,0.4
Si7,-1.241,1.805,1.879,18.6,-98.9,-42.1
H8,1.724,0.955,-0.672,-0.1,0.3,0.0
H9,1.765,-0.209,0.655,0.0,0.0,-0.6
H10,2.679,-0.520,-0.821,0.3,-0.2,-0.2
H11,0.536,-0.687,-2.099,0.1,-0.1,0.0
H12,-0.238,-2.855,-1.148,0.3,0.1,0.2
H13,1.523,-2.763,-1.113,0.2,-0.2,-0.1
H14,0.601,-2.501,0.364,0.0,0.2,0.0
H15,-0.774,-0.378,0.622,0.0,0.1,-0.4
H16,-1.597,-0.820,-0.880,-0.2,0.0,-0.2
H17,-1.246,3.032,-0.390,0.1,0.1,-0.2
H18,0.016,1.272,2.437,0.6,-1.2,-0.3
H19,-2.348,0.902,2.249,-0.1,-1.3,-0.3
H20,-1.465,2.981,2.379,-19.5,102.6,43.5